Enthalpies of isomers (calculated, isolated molecules, 298.15 K, ±1 kJ/mol)

C11H17NOS:

isomer	ΔH relative to the lowest isomer listed (kJ/mol)
C=CC#C[C@]1(S)OCCCC[C@@H]1CN	0.0
C=CC#C[C@]1(S)OCCCC[C@H]1CN	7.5

C10H18O:

isomer	ΔH relative to the lowest isomer listed (kJ/mol)
CC(C)[C@H]1CO[C@@H](C2CC2)C1	0.0
CC(C)[C@H]1CO[C@H](C2CC2)C1	1.2

C12H15NO:

isomer	ΔH relative to the lowest isomer listed (kJ/mol)
O=C[C@H]1CCC[C@@H](c2ccccc2)N1	0.0
O=C[C@H]1CCC[C@H](c2ccccc2)N1	11.5